# Reaction energies (calculated, isolated molecules, 298.15 K, ±0.03 eV)

| reaction | reaction enthalpy (eV) | ΔG (eV) |
| --- | --- | --- |
| N#CC1CC(=O)N(S)C1 + C ⇌ C#N + CC1CC(=O)N(S)C1 | 0.266 | 0.253 |